**Electron affinities of radicals, computed (gas phase, 298.15 K, machine-learned potential, ±0.5 kcal/mol)**

| radical | anion | electron affinity (kcal/mol) |
| --- | --- | --- |
| C#CCC(C=C)C[C](C#N)C=C | C#CCC(C=C)C[C-](C#N)C=C | 42.7 |
| O=C[C](O)C(O)c1ccncc1 | O=C[C-](O)C(O)c1ccncc1 | 49.0 |
| C[N]c1cncnn1 | C[N-]c1cncnn1 | 58.9 |
| [C]#CCC(C=C)CC(C#N)C=C | [C-]#CCC(C=C)CC(C#N)C=C | 76.8 |
| [O]C(c1ccncc1)C(O)C=O | O=CC(O)C([O-])c1ccncc1 | 79.5 |
| [O]C(C=O)C(O)c1ccncc1 | O=CC([O-])C(O)c1ccncc1 | 80.1 |